**Computed electron affinities of radicals (isolated molecules, 298.15 K, machine-learned potential, ±2 kJ/mol)**

radical             anion                electron affinity (kJ/mol)
[O]C=CC(=O)CC1CC1   O=C(C=C[O-])CC1CC1   285
O=C([CH]C1CC1)C=CO  O=C(C=CO)[CH-]C1CC1  198
CSCCCCC[NH]         CSCCCCC[NH-]         96